Conformers, calculated (isolated molecules, atoms numbered as in the SMILES, hydrogens last, ±0.004 eV)

C#C[C@@H](C)Oc1ccnnc1

conformer: shape | relative energy (eV)
- 1: C2-C3-O5-C6 71°; C3-O5-C6-C7 -3° | 0.000
- 2: C2-C3-O5-C6 70°; C3-O5-C6-C7 180° | 0.027
- 3: C2-C3-O5-C6 158°; C3-O5-C6-C7 0° | 0.092
- 4: C2-C3-O5-C6 -62°; C3-O5-C6-C7 8° | 0.111

C#C[C@@H](C)Oc1cnc(O)c2cocc12

- 1: C2-C3-O5-C6 73°; C3-O5-C6-C7 -4°; N8-C9-O10-H22 0° | 0.000
- 2: C2-C3-O5-C6 158°; C3-O5-C6-C7 1°; N8-C9-O10-H22 0° | 0.070
- 3: C2-C3-O5-C6 69°; C3-O5-C6-C7 -107°; N8-C9-O10-H22 0° | 0.085
- 4: C2-C3-O5-C6 65°; C3-O5-C6-C7 77°; N8-C9-O10-H22 0° | 0.093

C#C[C@@H](C)c1c(NCC=C)ccc(CO)c1[C@@H](C)c1nnn(C)n1

- 1: C2-C3-C5-C6 -60°; C5-C6-N7-C8 165°; C6-N7-C8-C9 -63°; N7-C8-C9-C10 132°; C12-C13-C14-O15 -116° | 0.000
- 2: C2-C3-C5-C6 -58°; C5-C6-N7-C8 170°; C6-N7-C8-C9 82°; N7-C8-C9-C10 -136°; C12-C13-C14-O15 8° | 0.121
- 3: C2-C3-C5-C6 134°; C5-C6-N7-C8 171°; C6-N7-C8-C9 83°; N7-C8-C9-C10 4°; C12-C13-C14-O15 78° | 0.131
- 4: C2-C3-C5-C6 -48°; C5-C6-N7-C8 174°; C6-N7-C8-C9 -72°; N7-C8-C9-C10 -3°; C12-C13-C14-O15 -86° | 0.178
- 5: C2-C3-C5-C6 134°; C5-C6-N7-C8 175°; C6-N7-C8-C9 79°; N7-C8-C9-C10 -138°; C12-C13-C14-O15 -87° | 0.219

C#C[C@@H](C)c1c(NCC=C)ccc(CO)c1[C@H](C)c1nnn(C)n1

- 1: C2-C3-C5-C6 -61°; C5-C6-N7-C8 168°; C6-N7-C8-C9 86°; N7-C8-C9-C10 2°; C12-C13-C14-O15 -119°; hydrogen bond O15-H···N20 2.05 Å | 0.000
- 2: C2-C3-C5-C6 -60°; C5-C6-N7-C8 170°; C6-N7-C8-C9 87°; N7-C8-C9-C10 130°; C12-C13-C14-O15 -119°; hydrogen bond O15-H···N20 2.07 Å | 0.073
- 3: C2-C3-C5-C6 -60°; C5-C6-N7-C8 170°; C6-N7-C8-C9 87°; N7-C8-C9-C10 131°; C12-C13-C14-O15 -113°; hydrogen bond O15-H···N24 2.05 Å | 0.085
- 4: C2-C3-C5-C6 115°; C5-C6-N7-C8 -178°; C6-N7-C8-C9 -180°; N7-C8-C9-C10 -121°; C12-C13-C14-O15 -85° | 0.146
- 5: C2-C3-C5-C6 120°; C5-C6-N7-C8 -176°; C6-N7-C8-C9 179°; N7-C8-C9-C10 -119°; C12-C13-C14-O15 71° | 0.151

C#C[C@@H](C)c1c(OC(=O)O)noc1Cc1[nH]cc2ccccc12

- 1: C2-C3-C5-C6 137°; C5-C6-O7-C8 81°; C6-O7-C8-O9 -2°; O7-C8-O10-H29 -179°; O12-C13-C14-C15 122° | 0.000
- 2: C2-C3-C5-C6 144°; C5-C6-O7-C8 -72°; C6-O7-C8-O9 2°; O7-C8-O10-H29 180°; O12-C13-C14-C15 116° | 0.006
- 3: C2-C3-C5-C6 146°; C5-C6-O7-C8 -179°; C6-O7-C8-O9 -180°; O7-C8-O10-H29 0°; O12-C13-C14-C15 85°; hydrogen bond O10-H···N11 1.71 Å | 0.025
- 4: C2-C3-C5-C6 134°; C5-C6-O7-C8 74°; C6-O7-C8-O9 -3°; O7-C8-O10-H29 -3°; O12-C13-C14-C15 123° | 0.050
- 5: C2-C3-C5-C6 143°; C5-C6-O7-C8 -70°; C6-O7-C8-O9 4°; O7-C8-O10-H29 3°; O12-C13-C14-C15 117° | 0.052

C#C[C@@H](C)c1ccc(CC)c(Oc2cc(NC)c[nH]2)c1

- 1: C2-C3-C5-C6 144°; C7-C8-C9-C10 103°; C8-C11-O12-C13 124°; C11-O12-C13-C14 -19°; C14-C15-N16-C17 -170° | 0.000
- 2: C2-C3-C5-C6 147°; C7-C8-C9-C10 -103°; C8-C11-O12-C13 -125°; C11-O12-C13-C14 17°; C14-C15-N16-C17 -169° | 0.000
- 3: C2-C3-C5-C6 -31°; C7-C8-C9-C10 -101°; C8-C11-O12-C13 156°; C11-O12-C13-C14 -51°; C14-C15-N16-C17 -168° | 0.006
- 4: C2-C3-C5-C6 -41°; C7-C8-C9-C10 100°; C8-C11-O12-C13 116°; C11-O12-C13-C14 -12°; C14-C15-N16-C17 170° | 0.011
- 5: C2-C3-C5-C6 145°; C7-C8-C9-C10 99°; C8-C11-O12-C13 -95°; C11-O12-C13-C14 -2°; C14-C15-N16-C17 171° | 0.013